**Bond lengths and angles (calculated, gas phase, atoms numbered as in the SMILES, hydrogens last)**

C1C[C@H]2CC[C@@H]3CC[C@H]3C[C@@H]2C1:

bond	length (Å)
C1-C2	1.524
C2-C3	1.529
C3-C4	1.528
C4-C5	1.530
C5-C6	1.513
C6-C7	1.545
C7-C8	1.546
C8-C9	1.544
C9-C10	1.520
C10-C11	1.530
C11-C12	1.549
C12-C1	1.532
C11-C3	1.551
C9-C6	1.545

angle	value (degrees)
C2-C1-C12	102.9
C1-C2-C3	103.3
C2-C3-C4	113.1
C2-C3-C11	103.9
C4-C3-C11	114.2
C3-C4-C5	115.1
C4-C5-C6	113.0
C5-C6-C7	120.9
C5-C6-C9	116.9
C7-C6-C9	87.7
C6-C7-C8	88.0
C7-C8-C9	87.7
C8-C9-C10	122.6
C8-C9-C6	88.0

CC(C)(C)COC(=O)[C@H](N)C(C)(C)C:

bond	length (Å)
C1-C2	1.526
C2-C3	1.526
C2-C4	1.527
C2-C5	1.519
C5-O6	1.438
O6-C7	1.340
C7=O8	1.207
C7-C9	1.520
C9-N10	1.457
C9-C11	1.552
C11-C12	1.528
C11-C13	1.527
C11-C14	1.528

angle	value (degrees)
C1-C2-C3	110.1
C1-C2-C4	109.7
C1-C2-C5	110.2
C3-C2-C4	109.7
C3-C2-C5	110.1
C4-C2-C5	107.0
C2-C5-O6	108.9
C5-O6-C7	115.1
O6-C7-O8	123.5
O6-C7-C9	112.2
O8-C7-C9	124.3
C7-C9-N10	111.5
C7-C9-C11	110.8
N10-C9-C11	110.9

CC(=O)/C(=C/c1ccc([N+](=O)[O-])cc1)C1CC1:

bond	length (Å)
C1-C2	1.507
C2=O3	1.214
C2-C4	1.508
C4=C5	1.346
C5-C6	1.465
C6:C7	1.400
C7:C8	1.386
C8:C9	1.387
C9-N10	1.467
N10=O11	1.222
N10-O12	1.223
C9:C13	1.386
C13:C14	1.386
C4-C15	1.488
C15-C16	1.503
C16-C17	1.500
C14:C6	1.400
C17-C15	1.510

angle	value (degrees)
C1-C2-O3	121.0
C1-C2-C4	117.5
O3-C2-C4	121.5
C2-C4-C5	116.0
C2-C4-C15	117.9
C5-C4-C15	126.1
C4-C5-C6	128.7
C5-C6-C7	122.9
C5-C6-C14	118.4
C7-C6-C14	118.7
C6-C7-C8	120.8
C7-C8-C9	118.7
C8-C9-N10	118.9
C8-C9-C13	122.2

CC(=O)[C@H]1CCN[C@](N)(C=O)[C@H]1OC(F)(F)F:

bond	length (Å)
C1-C2	1.506
C2=O3	1.210
C2-C4	1.523
C4-C5	1.523
C5-C6	1.522
C6-N7	1.466
N7-C8	1.456
C8-N9	1.447
C8-C10	1.531
C10=O11	1.204
C8-C12	1.535
C12-O13	1.452
O13-C14	1.340
C14-F15	1.319
C14-F16	1.340
C14-F17	1.335
C12-C4	1.531

angle	value (degrees)
C1-C2-O3	122.1
C1-C2-C4	116.7
O3-C2-C4	121.1
C2-C4-C5	112.3
C2-C4-C12	111.8
C5-C4-C12	110.4
C4-C5-C6	110.0
C5-C6-N7	113.3
C6-N7-C8	113.3
N7-C8-N9	111.8
N7-C8-C10	107.5
N7-C8-C12	113.6
N9-C8-C10	103.1
N9-C8-C12	109.7